**Calculated interaction energies (isolated molecules, molecules kept rigid in the shapes that they have in contact, zero with the same shapes far apart, ±0.4 kJ/mol)**

C=COCS and pyridine, c1ccncc1, C···N:

distance (Å): energy (kJ/mol)
2.90: -11
3.10: -18
3.30: -20
3.50: -19
3.70: -17
4.00: -13
4.30: -10
4.80: -6
5.30: -4
6.30: -2
7.30: -1
9.30: 0

O=CCF and trimethylamine, CN(C)C, C···N:

2.21: -13
2.41: -26
2.61: -29
2.81: -27
3.01: -24
3.31: -18
3.61: -13
4.11: -7
4.61: -4
5.61: -2
6.61: -1
8.61: 0

C#CCCCBr and methane, C, Br···C:

3.65: -4
3.85: -6
4.05: -6
4.25: -6
4.45: -5
4.75: -4
5.05: -3
5.55: -2
6.05: -1
7.05: 0
8.05: 0
10.05: 0